# Conformers (calculated, isolated molecules, atoms numbered as in the SMILES, hydrogens last, ±0.004 eV)

## CN[C@@](C)(c1nccnn1)N1CSc2[nH]cnc2C1

conformer: shape | ΔE (eV)
1: C1-N2-C3-C4 -53°; N2-C3-C5-N6 45°; N2-C3-N11-C12 40° | 0.000
2: C1-N2-C3-C4 -53°; N2-C3-C5-N6 -139°; N2-C3-N11-C12 40° | 0.011
3: C1-N2-C3-C4 55°; N2-C3-C5-N6 138°; N2-C3-N11-C12 -59° | 0.025
4: C1-N2-C3-C4 -58°; N2-C3-C5-N6 44°; N2-C3-N11-C12 63° | 0.036
5: C1-N2-C3-C4 69°; N2-C3-C5-N6 25°; N2-C3-N11-C12 171° | 0.038

## CN[C@@](C)(c1ncsn1)P(C)C

1: C1-N2-C3-C4 -58°; N2-C3-C5-N6 38°; N2-C3-P10-C11 -155° | 0.000
2: C1-N2-C3-C4 -61°; N2-C3-C5-N6 43°; N2-C3-P10-C11 84° | 0.017
3: C1-N2-C3-C4 -58°; N2-C3-C5-N6 42°; N2-C3-P10-C11 -40° | 0.023
4: C1-N2-C3-C4 -58°; N2-C3-C5-N6 -164°; N2-C3-P10-C11 -78° | 0.079
5: C1-N2-C3-C4 -61°; N2-C3-C5-N6 28°; N2-C3-P10-C11 -76° | 0.082

## CN[C@@H](C)[C@@H](F)c1cn[nH]n1

1: C1-N2-C3-C4 69°; N2-C3-C5-F6 56°; C3-C5-C7-C8 -67° | 0.000
2: C1-N2-C3-C4 71°; N2-C3-C5-F6 56°; C3-C5-C7-C8 143° | 0.025
3: C1-N2-C3-C4 71°; N2-C3-C5-F6 -58°; C3-C5-C7-C8 -56° | 0.026
4: C1-N2-C3-C4 170°; N2-C3-C5-F6 172°; C3-C5-C7-C8 -108° | 0.026
5: C1-N2-C3-C4 63°; N2-C3-C5-F6 166°; C3-C5-C7-C8 -117° | 0.041